Conformers of CS(=O)(=O)[C@@H]1CCC[C@H](Cl)[C@H]1C#CC1CCc2ccccc2CC1, calculated (gas phase, atoms numbered as in the SMILES, hydrogens last, ±0.4 kJ/mol)

conformer,shape,relative energy (kJ/mol)
1,C1-S2-C5-C6 -164°; S2 on C5 equatorial; Cl10 on C9 equatorial; C12 on C11 equatorial,0.0
2,C1-S2-C5-C6 88°; S2 on C5 equatorial; Cl10 on C9 equatorial; C12 on C11 equatorial,6.9
3,C1-S2-C5-C6 -41°; S2 on C5 equatorial; Cl10 on C9 equatorial; C12 on C11 equatorial,11.7
4,C1-S2-C5-C6 -82°; S2 on C5 axial; Cl10 on C9 axial; C12 on C11 axial,20.2
5,C1-S2-C5-C6 42°; S2 on C5 axial; Cl10 on C9 axial; C12 on C11 axial,21.4